## Calculated proton affinities (gas phase, 298.15 K, machine-learned potential, ±2 kJ/mol)

### CC1SCC(CO)S1

ion formed: atom; proton affinity (kJ/mol)
CC1SC(CO)C[SH+]1: S; 856.2
CC1SCC(CO)[SH+]1: S; 853.7
CC1SCC(C[OH2+])S1: O; 841.6

### CC(C)(C)CC(N)(O)S

CC(C)(C)CC([NH3+])(O)S: N; 901.6

### CC(=O)ONCOc1ccccc1

CC(=O)O[NH2+]COc1ccccc1: N; 877.4
CC(=[OH+])ONCOc1ccccc1: O; 857.3
CC(=O)ONC[OH+]c1ccccc1: O; 854.8
CC(=O)[OH+]NCOc1ccccc1: O; 760.3